# Tautomeric equilibria (computed, gas phase, 298.15 K, ±1.7 kJ/mol)

tautomer A: tautomer B, ΔH (A to B) (kJ/mol), ΔG (A to B) (kJ/mol)
- CN(CS)C(=O)CC#N: CN(CS)C(O)=CC#N, 52.0, 53.9